**Bond strengths, calculated (isolated molecules, 298.15 K, some bonds left out, machine-learned potential, ±2 kJ/mol)**

C[N+](C)([O-])CCC(=O)O

bond  radicals formed                    bond dissociation enthalpy (kJ/mol)
C-C   [CH2][N+](C)(C)[O-] + [CH2]C(=O)O  390
C-H   C[N+](C)([O-])C[CH]C(=O)O + [H]    399
C-C   [CH2]C[N+](C)(C)[O-] + O=[C]O      414
C-H   C[N+](C)([O-])[CH]CC(=O)O + [H]    417
C-H   [CH2][N+](C)([O-])CCC(=O)O + [H]   435
C-O   C[N+](C)([O-])CC[C]=O + [OH]       482
O-H   C[N+](C)([O-])CCC([O])=O + [H]     483

O=S(=O)(CCO)NCF

bond  radicals formed             bond dissociation enthalpy (kJ/mol)
N-S   O=[S](=O)CCO + [NH]CF       316
C-S   O=[S](=O)NCF + [CH2]CO      326
C-C   [CH2]S(=O)(=O)NCF + [CH2]O  380
C-H   O=S(=O)(C[CH]O)NCF + [H]    388
C-O   [CH2]CS(=O)(=O)NCF + [OH]   396
C-N   [NH]S(=O)(=O)CCO + [CH2]F   398
C-H   O=S(=O)([CH]CO)NCF + [H]    421
C-H   O=S(=O)(CCO)N[CH]F + [H]    422
N-H   O=S(=O)(CCO)[N]CF + [H]     441
O-H   [O]CCS(=O)(=O)NCF + [H]     452
C-F   [CH2]NS(=O)(=O)CCO + [F]    473

C=CCNC(=O)NOC

bond  radicals formed          bond dissociation enthalpy (kJ/mol)
C-O   C=CCNC(=O)N[O] + [CH3]   226
N-O   C=CCNC([NH])=O + C[O]    247
C-N   C=CCN[C]=O + CO[NH]      318
C-H   C=C[CH]NC(=O)NOC + [H]   332
C-N   [CH2]C=C + CONC([NH])=O  337
N-H   C=CCNC(=O)[N]OC + [H]    362
C-C   [CH]=C + [CH2]NC(=O)NOC  394
C-N   C=CC[NH] + CON[C]=O      407
C-H   [CH2]ONC(=O)NCC=C + [H]  411
N-H   C=CC[N]C(=O)NOC + [H]    446
C-H   C=[C]CNC(=O)NOC + [H]    456
C-H   [CH]=CCNC(=O)NOC + [H]   465

NC1=CC(=O)OC1=O

bond  radicals formed           bond dissociation enthalpy (kJ/mol)
N-H   [NH]C1=CC(=O)OC1=O + [H]  408
C-N   [NH2] + O=C1[C]=CC(=O)O1  496
C-H   NC1=[C]C(=O)OC1=O + [H]   503

ONc1cnnnc1

bond  radicals formed      bond dissociation enthalpy (kJ/mol)
N-O   [OH] + [NH]c1cnnnc1  226
O-H   [O]Nc1cnnnc1 + [H]   315
N-H   O[N]c1cnnnc1 + [H]   322
C-N   [NH]O + [c]1cnnnc1   352
C-H   ONc1[c]nnnc1 + [H]   442

C=C(C)C(CCF)N=O

bond  radicals formed            bond dissociation enthalpy (kJ/mol)
C-N   C=C(C)[CH]CCF + [N]=O      112
C-C   C=C(C)[CH]N=O + [CH2]CF    232
C-H   C=C(C)[C](CCF)N=O + [H]    280
C-C   C=[C]C + O=N[CH]CCF        283
C-H   [CH2]C(=C)C(CCF)N=O + [H]  370
C-C   C=[C]C(CCF)N=O + [CH3]     409
C-H   C=C(C)C(C[CH]F)N=O + [H]   418
C-H   [CH]=C(C)C(CCF)N=O + [H]   470
C-F   [CH2]CC(N=O)C(=C)C + [F]   471

CC1COC(N(C)C)C1

bond  radicals formed            bond dissociation enthalpy (kJ/mol)
C-N   CC1C[CH]OC1 + C[N]C        333
C-N   C[N]C1CC(C)CO1 + [CH3]     334
C-C   [CH3] + CN(C)C1C[CH]CO1    368
C-H   CC1CO[C](N(C)C)C1 + [H]    386
C-H   CC1[CH]OC(N(C)C)C1 + [H]   392
C-H   [CH2]N(C)C1CC(C)CO1 + [H]  392
C-H   C[C]1COC(N(C)C)C1 + [H]    403
C-H   CC1[CH]C(N(C)C)OC1 + [H]   412
C-H   [CH2]C1COC(N(C)C)C1 + [H]  423